## Proton affinities of CCC1CC(OC(C)=O)OC1=O, calculated (gas phase, 298.15 K, from a machine-learned potential, ±0.5 kcal/mol)

ion formed: atom | proton affinity (kcal/mol)
CCC1CC(OC(C)=O)OC1=[OH+]: O | 203.3
CCC1CC([OH+]C(C)=O)OC1=O: O | 176.3